Calculated forces (eV/Å, ±0.009) and positions (Å), distorted molecules. Atoms in the order of the SMILES, hydrogens last

C=CC[C@H]1N[C@H]1C(=O)OC:

Energy above the relaxed shape: 0.337 eV

21
forces, positions
C -0.018 -0.046 -0.021 2.291 0.712 -0.175
C -0.053 0.076 -0.017 1.717 0.116 -1.220
C 0.753 -0.340 1.066 0.958 -1.173 -1.134
C -0.317 1.232 -5.758 -0.465 -1.017 -1.461
N -0.062 -0.833 0.796 -1.547 -1.823 -1.023
C -0.530 0.494 1.192 -1.507 -0.400 -0.665
C -0.319 -0.056 0.190 -1.101 -0.044 0.717
O 0.066 0.006 -0.005 -0.588 -0.803 1.504
O 0.023 0.014 -0.005 -1.371 1.238 0.984
C 0.000 0.025 -0.011 -0.960 1.671 2.285
H 0.008 0.011 -0.001 2.818 1.649 -0.284
H -0.005 -0.001 0.005 2.250 0.269 0.811
H -0.017 -0.009 -0.004 1.775 0.587 -2.196
H 0.390 -0.047 0.137 0.996 -1.554 -0.115
H -0.143 0.004 -0.036 1.413 -1.921 -1.786
H 0.413 -0.405 2.342 -0.609 -0.769 -2.618
H -0.372 -0.146 0.255 -1.181 -2.336 -0.223
H 0.174 0.043 -0.132 -2.284 0.218 -1.090
H 0.006 0.003 0.004 0.112 1.537 2.402
H -0.001 -0.016 -0.003 -1.224 2.721 2.339
H -0.001 -0.008 0.009 -1.479 1.102 3.052

Bond to hydrogen, length, relaxed length, force on H away from its neighbour:
C1–H11 1.081 1.081 0.014
C1–H12 1.082 1.082 0.005
C2–H13 1.085 1.085 -0.001
C3–H14 1.089 1.089 0.158
C3–H15 1.092 1.092 -0.041
C4–H16 1.192 1.084 -2.407
N5–H17 1.018 1.018 0.140
C6–H18 1.080 1.080 -0.049
C10–H19 1.087 1.087 0.006
C10–H20 1.084 1.084 -0.015
C10–H21 1.087 1.087 0.011

CC(C)(C)[C@H](Cl)CCCF:

Energy above the relaxed shape: 2.080 eV

26
forces, positions
C -0.324 -0.453 -5.892 0.928 0.318 -1.939
C -0.097 2.522 2.240 0.574 -0.846 -1.096
C -0.785 2.300 -1.066 1.812 -1.256 -0.249
C -0.961 -2.755 -4.820 0.138 -1.998 -1.841
C 1.372 0.561 -3.597 -0.619 -0.362 -0.123
Cl -0.048 -0.045 -0.091 -2.119 -0.053 -1.085
C 1.218 0.809 4.270 -0.367 0.792 0.699
C -1.232 2.404 -5.770 -1.435 1.018 1.849
C 0.882 3.003 -1.044 -1.146 2.114 2.757
F 0.928 -0.424 0.527 -0.013 1.855 3.482
H 0.651 0.626 0.970 1.260 1.224 -1.513
H 1.629 -0.954 1.717 0.039 0.669 -2.668
H -1.354 1.013 1.812 1.725 -0.060 -2.753
H -0.025 -1.965 1.392 1.443 -1.908 0.462
H 0.213 0.391 0.272 2.162 -0.388 0.282
H -0.083 -0.622 -0.083 2.635 -1.567 -0.876
H 1.954 -0.184 2.167 -0.736 -1.825 -2.663
H -1.161 1.055 0.929 0.998 -2.462 -2.475
H -0.397 0.005 0.384 -0.140 -2.846 -1.228
H -1.126 -3.234 2.449 -0.830 -1.185 0.395
H -0.137 1.083 -0.523 -0.206 1.660 0.116
H -0.436 -0.165 -0.975 0.565 0.663 1.320
H -0.508 -3.888 2.217 -1.624 0.166 2.316
H 1.088 0.216 1.505 -2.384 1.196 1.206
H -0.716 -0.079 0.099 -1.894 2.362 3.484
H -0.543 -1.221 0.913 -0.903 3.062 2.144

Bond to hydrogen, length, relaxed length, force on H away from its neighbour:
C1–H11 1.055 1.090 1.134
C1–H12 1.202 1.089 -2.525
C1–H13 1.200 1.090 -2.447
C3–H14 1.033 1.093 2.208
C3–H15 1.076 1.088 0.519
C3–H16 1.080 1.090 0.164
C4–H17 1.212 1.088 -2.904
C4–H18 1.165 1.090 -1.783
C4–H19 1.083 1.091 0.315
C5–H20 0.995 1.091 4.188
C7–H21 1.058 1.092 1.156
C7–H22 1.127 1.090 -0.879
C8–H23 0.990 1.093 4.490
C8–H24 1.160 1.091 -1.691
C9–H25 1.072 1.089 0.548
C9–H26 1.155 1.090 -1.601

CC(=O)O[C@H]1CC[C@@H](CC#N)C1:

Energy above the relaxed shape: 1.185 eV

25
forces, positions
C 0.454 0.447 -0.323 -1.486 3.464 0.462
C 11.728 8.736 -9.306 -1.757 1.991 0.436
O -13.301 -9.054 10.720 -2.483 1.487 1.021
O 1.141 -0.381 -1.142 -0.948 1.366 -0.439
C 0.070 0.321 0.021 -1.148 -0.061 -0.554
C -0.040 -0.068 -0.012 -0.325 -0.508 -1.755
C -0.014 0.028 -0.009 1.053 -0.786 -1.164
C 0.023 0.004 0.034 0.704 -1.527 0.125
C 0.001 -0.008 -0.006 1.832 -1.575 1.153
C 0.039 -0.023 -0.013 3.010 -2.271 0.633
N -0.039 0.023 0.023 3.923 -2.824 0.189
C -0.034 -0.035 -0.014 -0.542 -0.795 0.656
H -0.026 -0.016 0.021 -2.138 3.940 1.185
H 0.019 0.050 0.022 -1.653 3.885 -0.527
H -0.024 0.058 -0.012 -0.444 3.642 0.722
H -0.034 -0.063 -0.020 -2.215 -0.237 -0.661
H 0.019 0.006 -0.001 -0.749 -1.435 -2.148
H 0.002 0.013 0.007 -0.337 0.235 -2.549
H -0.002 -0.003 -0.001 1.549 0.159 -0.925
H -0.008 -0.010 0.004 1.708 -1.356 -1.820
H -0.010 -0.007 0.002 0.436 -2.554 -0.135
H 0.000 0.002 -0.005 2.126 -0.560 1.428
H 0.005 0.002 -0.002 1.508 -2.081 2.062
H 0.026 0.008 0.010 -0.266 -0.060 1.412
H 0.010 -0.031 0.005 -1.260 -1.470 1.116

Bond to hydrogen, length, relaxed length, force on H away from its neighbour:
C1–H13 1.084 1.084 0.023
C1–H14 1.088 1.088 -0.004
C1–H15 1.089 1.089 -0.016
C5–H16 1.087 1.087 0.046
C6–H17 1.092 1.092 -0.012
C6–H18 1.087 1.087 0.004
C7–H19 1.094 1.094 -0.004
C7–H20 1.088 1.088 -0.002
C8–H21 1.093 1.093 0.009
C9–H22 1.092 1.092 0.001
C9–H23 1.090 1.090 -0.004
C12–H24 1.090 1.090 0.019
C12–H25 1.088 1.088 0.015

CC#C/C=N\OC(=O)COC(F)(F)F:

Energy above the relaxed shape: 0.320 eV

20
forces, positions
C -0.897 1.360 0.481 0.263 1.825 -4.527
C 0.426 -0.065 3.042 0.388 1.890 -3.079
C -0.144 0.236 -2.399 0.500 1.860 -1.843
C 0.227 1.137 -0.926 0.684 1.946 -0.421
N -0.025 0.110 0.518 0.298 1.090 0.435
O -0.655 -1.407 0.079 -0.342 0.059 -0.220
C 0.572 0.325 0.415 -0.767 -0.933 0.654
O -0.046 0.164 -0.208 -1.294 -1.914 0.245
C 0.803 -1.444 0.431 -0.484 -0.630 2.129
O -1.403 2.166 -1.508 -0.976 -1.728 2.964
C -0.373 0.053 1.597 -0.102 -2.642 3.291
F 0.890 0.311 -0.618 -0.783 -3.619 3.920
F 0.505 -0.839 -0.509 0.581 -3.093 2.275
F 0.468 -0.493 0.204 0.776 -2.115 4.163
H 1.047 -1.186 -0.626 0.823 1.026 -4.898
H -0.240 0.071 -0.106 -0.771 1.623 -4.778
H -0.041 -0.314 0.201 0.566 2.763 -5.011
H -0.002 -0.402 -0.127 1.139 2.847 -0.004
H -0.547 -0.155 -0.358 0.589 -0.468 2.341
H -0.566 0.372 0.418 -0.975 0.275 2.403

Bond to hydrogen, length, relaxed length, force on H away from its neighbour:
C1–H15 1.044 1.088 1.692
C1–H16 1.083 1.088 0.240
C1–H17 1.098 1.087 -0.368
C4–H18 1.092 1.081 -0.381
C9–H19 1.106 1.086 -0.622
C9–H20 1.065 1.086 0.684

Cc1cccnc1Cl:

Energy above the relaxed shape: 3.650 eV

14
forces, positions
C 2.724 4.494 -0.084 -1.199 -1.422 0.989
C -3.761 -2.570 2.423 -0.194 -0.325 0.250
C 0.515 0.213 -5.016 0.140 -0.503 -1.035
C -3.306 -1.332 10.066 0.851 0.576 -1.810
C 6.629 3.835 -12.131 1.059 1.564 -0.744
N 2.961 5.938 0.005 0.761 1.756 0.447
C -4.216 -5.488 7.197 0.079 0.865 0.847
Cl -0.447 -0.449 -0.575 -0.279 1.070 2.614
H -0.386 -0.029 -0.329 -2.098 -0.936 1.326
H 0.586 -0.614 1.157 -0.672 -1.770 1.828
H -1.006 -2.620 -2.050 -1.237 -2.123 0.268
H 0.866 0.718 0.355 -0.303 -1.402 -1.538
H 1.145 0.165 -2.914 1.227 0.568 -2.739
H -2.303 -2.260 1.898 1.847 2.484 -1.296

Bond to hydrogen, length, relaxed length, force on H away from its neighbour:
C1–H9 1.076 1.088 0.206
C1–H10 1.050 1.089 1.422
C1–H11 1.006 1.088 3.332
C3–H12 1.121 1.080 -1.077
C4–H13 1.002 1.080 3.129
C5–H14 1.331 1.082 -3.712

CP(C)Cc1cccc(-c2ccco2)c1:

Energy above the relaxed shape: 2.798 eV

30
forces, positions
C -0.847 0.017 -0.799 -0.014 -1.748 -2.372
P -0.226 0.329 -2.116 1.532 -0.936 -2.882
C 0.204 -0.753 4.044 2.746 -1.736 -1.866
C 1.459 1.495 2.768 1.386 0.729 -2.178
C -3.784 -1.004 -5.190 1.143 0.812 -0.583
C -1.852 0.592 3.633 2.163 0.736 0.252
C 0.335 -0.425 -3.109 1.880 0.781 1.641
C -0.889 0.345 5.194 0.603 0.739 2.015
C -4.724 -0.332 -0.069 -0.454 0.738 1.157
C 4.698 0.411 -3.625 -1.943 0.699 1.647
C -3.132 -0.737 4.430 -2.422 0.594 2.842
C 6.798 0.890 -10.448 -3.900 0.560 2.761
C 2.056 -0.716 5.687 -4.080 0.729 1.303
O -0.598 -0.160 0.937 -2.882 0.792 0.662
C 4.459 0.478 0.790 -0.265 0.736 -0.189
H 1.055 -0.443 0.503 -0.900 -1.275 -2.896
H -0.156 0.487 0.459 0.054 -2.791 -2.742
H -0.051 -0.294 0.238 -0.184 -1.686 -1.303
H 1.000 -0.396 -2.407 2.345 -1.665 -0.716
H -0.830 -0.371 -0.469 3.749 -1.245 -1.814
H -0.075 1.050 0.009 2.859 -2.828 -2.088
H 0.034 0.073 -0.151 0.574 1.250 -2.678
H -1.468 -0.930 -0.177 2.368 1.312 -2.342
H 3.580 0.067 -1.389 3.116 0.787 -0.032
H 1.622 0.025 1.816 2.675 0.831 2.281
H 0.002 -0.070 -2.149 0.424 0.767 3.165
H -0.029 0.195 -0.876 -1.900 0.468 3.801
H -5.303 -0.001 5.387 -4.559 0.589 3.427
H -2.012 0.143 -1.684 -4.939 0.737 0.762
H -1.325 0.042 -1.236 -1.026 0.710 -0.886

Bond to hydrogen, length, relaxed length, force on H away from its neighbour:
C1–H16 1.133 1.090 -1.243
C1–H17 1.109 1.090 -0.621
C1–H18 1.084 1.091 0.226
C3–H19 1.220 1.090 -2.621
C3–H20 1.118 1.091 -0.929
C3–H21 1.120 1.089 -1.033
C4–H22 1.087 1.091 0.079
C4–H23 1.154 1.092 -1.694
C6–H24 0.996 1.083 3.826
C7–H25 1.022 1.082 2.401
C8–H26 1.164 1.081 -2.125
C11–H27 1.099 1.075 -0.800
C12–H28 0.937 1.075 7.556
C13–H29 1.015 1.074 2.601
C15–H30 1.032 1.080 1.810